# Conformers (calculated, isolated molecules, atoms numbered as in the SMILES, hydrogens last, machine-learned potential, ±0.4 kJ/mol)

## CCOC(=O)[C@H]1[C@@H](C(=O)OC)CC[C@@H]1C#N

{"conformer": "1", "shape": "C1-C2-O3-C4 83°; C2-O3-C4-O5 4°; O3-C4-C6-C7 43°; C6-C7-C8-O9 24°; C7-C8-O10-C11 -177°", "delta_e_kj_per_mol": 0.00}
{"conformer": "2", "shape": "C1-C2-O3-C4 -178°; C2-O3-C4-O5 0°; O3-C4-C6-C7 -150°; C6-C7-C8-O9 25°; C7-C8-O10-C11 -178°", "delta_e_kj_per_mol": 0.55}
{"conformer": "3", "shape": "C1-C2-O3-C4 81°; C2-O3-C4-O5 1°; O3-C4-C6-C7 89°; C6-C7-C8-O9 90°; C7-C8-O10-C11 173°", "delta_e_kj_per_mol": 0.80}
{"conformer": "4", "shape": "C1-C2-O3-C4 176°; C2-O3-C4-O5 3°; O3-C4-C6-C7 41°; C6-C7-C8-O9 24°; C7-C8-O10-C11 -177°", "delta_e_kj_per_mol": 1.03}

## CCOC(=O)[C@@H]1[C@@H](C)C[C@@H]1S(C)(=O)=O

{"conformer": "1", "shape": "C1-C2-O3-C4 -82°; C2-O3-C4-O5 -5°; O3-C4-C6-C7 -23°; C9-C10-S11-C12 171°", "delta_e_kj_per_mol": 0.00}
{"conformer": "2", "shape": "C1-C2-O3-C4 83°; C2-O3-C4-O5 -2°; O3-C4-C6-C7 -24°; C9-C10-S11-C12 171°", "delta_e_kj_per_mol": 2.34}
{"conformer": "3", "shape": "C1-C2-O3-C4 175°; C2-O3-C4-O5 9°; O3-C4-C6-C7 -166°; C9-C10-S11-C12 -44°", "delta_e_kj_per_mol": 6.34}
{"conformer": "4", "shape": "C1-C2-O3-C4 -176°; C2-O3-C4-O5 -8°; O3-C4-C6-C7 12°; C9-C10-S11-C12 -173°", "delta_e_kj_per_mol": 6.63}
{"conformer": "5", "shape": "C1-C2-O3-C4 84°; C2-O3-C4-O5 1°; O3-C4-C6-C7 -173°; C9-C10-S11-C12 -176°", "delta_e_kj_per_mol": 9.73}